## Conformers, calculated (gas phase, atoms numbered as in the SMILES, hydrogens last, ±0.1 kcal/mol)

### COC(=O)[C@H](C)CCCl

| conformer | shape | energy above the lowest (kcal/mol) |
| --- | --- | --- |
| 1 | C1-O2-C3-O4 -1°; O2-C3-C5-C6 -77°; C3-C5-C7-C8 -63°; C5-C7-C8-Cl9 -62° | 0.00 |
| 2 | C1-O2-C3-O4 -1°; O2-C3-C5-C6 -79°; C3-C5-C7-C8 -64°; C5-C7-C8-Cl9 -175° | 1.03 |
| 3 | C1-O2-C3-O4 -1°; O2-C3-C5-C6 -79°; C3-C5-C7-C8 179°; C5-C7-C8-Cl9 59° | 1.07 |
| 4 | C1-O2-C3-O4 1°; O2-C3-C5-C6 -151°; C3-C5-C7-C8 180°; C5-C7-C8-Cl9 61° | 1.25 |

### COC(=O)[C@H](C)CCF

| conformer | shape | energy above the lowest (kcal/mol) |
| --- | --- | --- |
| 1 | C1-O2-C3-O4 -1°; O2-C3-C5-C6 -79°; C3-C5-C7-C8 -65°; C5-C7-C8-F9 -61° | 0.00 |
| 2 | C1-O2-C3-O4 -1°; O2-C3-C5-C6 -80°; C3-C5-C7-C8 -177°; C5-C7-C8-F9 57° | 1.08 |
| 3 | C1-O2-C3-O4 -1°; O2-C3-C5-C6 -80°; C3-C5-C7-C8 -65°; C5-C7-C8-F9 -175° | 1.20 |
| 4 | C1-O2-C3-O4 4°; O2-C3-C5-C6 -122°; C3-C5-C7-C8 -68°; C5-C7-C8-F9 64° | 1.22 |
| 5 | C1-O2-C3-O4 1°; O2-C3-C5-C6 -147°; C3-C5-C7-C8 -176°; C5-C7-C8-F9 60° | 1.29 |

### COC(=O)[C@H](C)CCN(C)C

| conformer | shape | energy above the lowest (kcal/mol) |
| --- | --- | --- |
| 1 | C1-O2-C3-O4 5°; O2-C3-C5-C6 -107°; C3-C5-C7-C8 -71°; C5-C7-C8-N9 60°; C7-C8-N9-C10 75° | 0.00 |
| 2 | C1-O2-C3-O4 -1°; O2-C3-C5-C6 -84°; C3-C5-C7-C8 -60°; C5-C7-C8-N9 -51°; C7-C8-N9-C10 170° | 0.93 |
| 3 | C1-O2-C3-O4 -7°; O2-C3-C5-C6 69°; C3-C5-C7-C8 -62°; C5-C7-C8-N9 66°; C7-C8-N9-C10 -160° | 1.09 |
| 4 | C1-O2-C3-O4 6°; O2-C3-C5-C6 179°; C3-C5-C7-C8 67°; C5-C7-C8-N9 -62°; C7-C8-N9-C10 -78° | 1.17 |
| 5 | C1-O2-C3-O4 -1°; O2-C3-C5-C6 -89°; C3-C5-C7-C8 -66°; C5-C7-C8-N9 -172°; C7-C8-N9-C10 172° | 1.95 |